Geometry, calculated (isolated molecules, Å, at the energy minimum):

25
C10H13ClO
H -2.802 0.543 3.656
H -1.301 -1.593 4.455
C 1.140 0.908 -1.488
C 0.223 1.082 -0.255
H 2.165 -0.944 -2.082
H 0.349 -2.280 -0.610
C -0.843 -0.526 1.385
H -0.537 1.848 -0.406
H 0.222 -2.208 2.256
C -0.398 -0.303 -0.011
C -2.061 -0.041 3.143
H 2.147 1.252 -1.236
Cl -0.957 1.400 -3.202
H 0.758 2.803 -2.461
H -1.257 -0.414 -0.679
H 1.505 -1.268 0.263
C 0.699 -1.257 -0.476
H 0.813 1.366 0.617
C -0.501 -1.418 2.351
C 1.177 -0.607 -1.772
H 1.354 1.536 -3.549
H 0.476 -0.844 -2.573
C -1.299 -1.100 3.500
C 0.726 1.740 -2.686
O -1.800 0.326 1.858
SMILES: ClC[C@@H]1CC[C@@H](c2ccco2)C1

35
C15H19Cl
H -0.955 -2.492 0.452
C 0.209 -3.229 -2.003
C -0.113 3.959 2.579
C 0.431 2.562 0.240
C -0.762 -2.948 -3.171
H 2.267 -0.170 1.720
H -0.164 -4.033 -1.367
C -0.872 -0.305 0.462
C 0.153 1.846 1.408
H -0.969 0.307 -0.438
C 0.169 4.639 1.405
H 0.643 2.032 -0.679
C -0.119 2.567 2.569
H -1.861 -0.359 0.915
H 1.810 0.129 0.045
H 0.980 -2.255 1.755
C 0.153 0.342 1.413
H -0.337 2.034 3.485
H -0.325 4.510 3.483
H 1.255 -3.416 -2.237
C 1.472 -0.309 0.988
H 1.798 -2.337 0.201
C 0.442 3.950 0.229
Cl 0.184 6.372 1.400
H 0.491 -1.084 -1.812
C -0.302 -1.696 0.087
C -0.179 -1.853 -1.414
C -1.465 -1.909 -2.271
H -0.064 0.010 2.433
H -1.354 -3.776 -3.553
H 0.660 4.497 -0.676
H -0.248 -2.464 -4.000
C 1.073 -1.767 0.783
H -2.276 -2.368 -1.703
H -1.826 -0.989 -2.726
SMILES: Clc1ccc([C@@H]2CC[C@H](C3CCC3)C2)cc1

25
C11H12Cl2
H 0.992 -3.588 0.586
C -1.941 2.588 -1.468
H 2.386 -2.497 0.579
H -0.388 -1.863 -0.527
H 1.893 0.025 1.993
C 0.951 -0.360 1.602
H -3.413 1.472 -0.384
H 1.361 1.913 -1.563
H -1.768 -0.143 0.508
C 0.919 -0.231 0.053
H 0.149 0.196 2.081
C 1.294 -2.544 0.629
C -1.436 0.657 -0.143
H 1.417 -2.156 2.791
C -0.081 0.766 -0.469
H 1.908 0.086 -0.282
C 0.682 -1.667 -0.457
C -0.604 2.724 -1.805
C -2.367 1.559 -0.637
C 0.316 1.809 -1.301
H 1.117 -1.828 -1.441
Cl -0.853 -2.312 2.282
H -0.289 3.531 -2.451
Cl -3.099 3.716 -2.091
C 0.854 -1.856 1.913
SMILES: Clc1ccc([C@@H]2CC[C@H](Cl)C2)cc1

28
C10H15F3
H -2.375 1.717 -1.008
H -1.354 -0.818 0.351
H 0.825 0.051 1.678
H 0.068 1.759 -0.378
C 0.054 0.671 -0.287
H -3.818 0.011 1.090
F 3.490 -2.609 -0.074
C -3.277 0.915 0.815
H -1.761 0.468 2.446
H 1.980 0.948 0.696
C 3.056 -1.492 0.529
H 1.802 -1.599 -2.117
H -1.516 1.983 1.555
H 0.395 0.721 -2.471
F 3.022 -1.747 1.845
H -0.420 -0.717 -1.887
H -3.008 0.082 -1.283
C -1.313 0.269 0.224
H 2.536 -0.054 -1.691
H -3.931 1.774 0.945
C 1.713 -1.067 0.010
F 3.998 -0.557 0.339
C 1.179 0.209 0.660
C -1.885 0.959 1.484
C -2.566 0.748 -0.545
C 1.703 -0.725 -1.478
C 0.366 0.004 -1.653
H 1.036 -1.902 0.205
SMILES: FC(F)(F)[C@@H]1CC[C@@H](C2CCC2)C1

28
C10H15F3
C -2.209 0.324 0.387
F -2.230 -0.049 2.723
H -2.871 0.756 -0.366
C -0.900 -0.939 -1.136
H 2.253 -0.347 -2.139
H -0.361 0.912 1.328
C -2.923 0.473 1.700
C 2.371 -0.774 -1.142
F -3.146 1.761 1.999
C -0.842 1.018 0.354
H -0.309 -1.833 -1.333
C 3.463 -0.031 -0.341
C 1.323 -0.180 -0.173
C -0.020 0.259 -0.717
H -0.927 2.083 0.149
H 1.174 -0.861 0.672
H 2.239 1.781 -0.427
H 2.423 1.217 1.246
C -1.889 -1.121 0.014
H 4.282 0.420 -0.895
H 0.167 0.906 -1.577
F -4.116 -0.139 1.686
H -2.770 -1.700 -0.256
H 3.871 -0.663 0.446
H 2.442 -1.857 -1.224
H -1.449 -0.703 -2.049
H -1.404 -1.613 0.859
C 2.361 0.901 0.207
SMILES: FC(F)(F)[C@@H]1CC[C@H](C2CCC2)C1